Relaxed molecules, calculated positions (Å). Atoms in no particular order

atom  x (Å)   y (Å)   z (Å)
H1    -2.694  -2.220  -1.514
H2    -2.046  2.167   -0.026
H3    1.384   0.450   -2.501
H4    2.616   1.174   0.325
O5    -0.185  -2.081  -0.179
H6    -0.592  -0.721  -2.965
C7    -0.612  -1.882  -1.306
H8    1.559   -0.457  -0.993
H9    -0.127  -2.142  1.929
H10   -1.716  -3.685  -1.500
H11   2.362   -0.283  2.373
C12   0.214   -0.308  2.366
H13   -1.761  3.783   0.684
H14   0.182   0.289   3.276
C15   1.551   -0.150  1.657
C16   -1.350  2.999   0.058
N17   -0.076  -0.947  -2.132
H18   -0.597  0.036   1.715
C19   1.724   1.201   0.952
C20   0.534   1.591   0.110
O21   -0.006  -1.652  2.750
C22   -1.767  -2.666  -1.873
H23   -1.777  -2.670  -2.961
H24   1.864   1.994   1.684
N25   0.125   1.131   -1.000
H26   -1.129  3.373   -0.939
O27   -0.155  2.581   0.714
H28   1.623   -0.961  0.936
C29   0.848   0.053   -1.640

Bonds of each atom but hydrogen, with their lengths:
O5: C7 1.221
C7: O5 1.221, N17 1.358, C22 1.507
C12: H14 1.089, C15 1.522, H18 1.095, O21 1.415
C15: H11 1.090, C12 1.522, C19 1.534, H28 1.088
C16: H2 1.088, H13 1.084, H26 1.088, O27 1.426
N17: H6 1.006, C7 1.358, C29 1.448
C19: H4 1.091, C15 1.534, C20 1.509, H24 1.088
C20: C19 1.509, N25 1.269, O27 1.349
O21: H9 0.964, C12 1.415
C22: H1 1.090, C7 1.507, H10 1.086, H23 1.088
N25: C20 1.269, C29 1.447
O27: C16 1.426, C20 1.349
C29: H3 1.089, H8 1.088, N17 1.448, N25 1.447

Double bonds: O5=C7, C20=N25

SMILES: CO/C(CCCO)=N/CNC(C)=O

Atoms in the order of the SMILES: C16, O27, C20, C19, C15, C12, O21, N25, C29, N17, C7, C22, O5

atom  x (Å)   y (Å)   z (Å)
H1    0.707   -1.160  1.218
H2    1.989   0.961   -0.553
N3    3.039   -1.915  -1.251
F4    -1.684  -1.500  0.319
C5    -0.216  0.798   1.097
H6    0.107   1.830   1.228
C7    1.474   0.003   -0.422
H8    -1.296  1.585   -0.658
H9    -0.876  0.552   1.925
C10   0.161   0.115   -1.209
C11   -2.073  -0.323  -0.243
C12   -0.914  0.646   -0.259
O13   -0.010  -0.179  -2.358
H14   1.781   0.140   1.741
F15   -3.073  0.170   0.531
C16   1.004   -0.130  1.031
C17   2.345   -1.059  -0.900
H18   -2.467  -0.533  -1.235

Bonds of each atom but hydrogen, with their lengths:
N3: C17 1.157
F4: C11 1.361
C5: H6 1.089, H9 1.087, C12 1.533, C16 1.534
C7: H2 1.096, C10 1.535, C16 1.533, C17 1.454
C10: C7 1.535, C12 1.530, O13 1.198
C11: F4 1.361, C12 1.511, F15 1.357, H18 1.088
C12: C5 1.533, H8 1.089, C10 1.530, C11 1.511
O13: C10 1.198
F15: C11 1.357
C16: H1 1.088, C5 1.534, C7 1.533, H14 1.087
C17: N3 1.157, C7 1.454

Double bond: C10=O13
Triple bond: N3#C17

SMILES: N#C[C@@H]1CC[C@H](C(F)F)C1=O

Atoms in the order of the SMILES: N3, C17, C7, C16, C5, C12, C11, F4, F15, C10, O13

atom  x (Å)   y (Å)   z (Å)
C1    -0.288  -2.265  0.974
C2    -0.263  -1.236  -1.186
H3    2.118   0.272   -0.983
N4    0.185   -1.127  0.195
O5    -2.606  0.052   0.947
H6    0.116   -2.206  1.982
H7    -0.015  0.014   1.907
H8    -1.357  -1.273  -1.284
C9    0.670   1.322   0.298
C10   -1.593  0.560   0.537
N11   -1.532  1.578   -0.399
H12   0.787   2.061   1.095
F13   2.711   2.115   -0.530
C14   -0.242  1.972   -0.736
H15   0.080   -3.178  0.509
O16   0.042   2.700   -1.649
C17   -0.149  0.140   0.835
H18   0.145   -2.154  -1.607
H19   -1.381  -2.314  1.032
H20   0.108   -0.405  -1.786
C21   2.066   0.983   -0.164
H22   -2.344  1.928   -0.883
F23   2.744   0.463   0.893

Bonds of each atom but hydrogen, with their lengths:
C1: N4 1.458, H6 1.088, H15 1.089, H19 1.096
C2: N4 1.456, H8 1.099, H18 1.089, H20 1.090
N4: C1 1.458, C2 1.456, C17 1.458
O5: C10 1.205
C9: H12 1.093, C14 1.524, C17 1.535, C21 1.509
C10: O5 1.205, N11 1.384, C17 1.533
N11: C10 1.384, C14 1.390, H22 1.008
F13: C21 1.353
C14: C9 1.524, N11 1.390, O16 1.202
O16: C14 1.202
C17: N4 1.458, H7 1.088, C9 1.535, C10 1.533
C21: H3 1.086, C9 1.509, F13 1.353, F23 1.359
F23: C21 1.359

Double bonds: O5=C10, C14=O16

SMILES: CN(C)[C@@H]1C(=O)NC(=O)[C@@H]1C(F)F

Atoms in the order of the SMILES: C1, N4, C2, C17, C10, O5, N11, C14, O16, C9, C21, F23, F13

atom  x (Å)   y (Å)   z (Å)
C1    0.474   -0.426  -2.011
H2    1.520   0.361   0.890
H3    0.648   1.865   2.643
C4    -1.789  -0.240  0.519
H5    -1.790  2.029   3.037
H6    -3.349  0.674   1.674
C7    -2.283  0.610   1.504
H8    1.014   -1.758  -0.439
C9    -0.037  1.279   2.047
H10   1.892   0.389   -3.350
C11   -1.409  1.371   2.269
C12   2.865   -0.793  -1.853
C13   0.453   0.432   1.062
N14   3.803   -1.243  -1.340
C15   1.713   -0.225  -2.480
C16   0.130   -1.231  -0.797
H17   -0.346  0.058   -2.527
C18   -0.419  -0.337  0.291
H19   -2.473  -0.836  -0.071
H20   -0.618  -1.978  -1.065

Bonds of each atom but hydrogen, with their lengths:
C1: C15 1.340, C16 1.497, H17 1.083
C4: C7 1.392, C18 1.392, H19 1.082
C7: C4 1.392, H6 1.081, C11 1.389
C9: H3 1.081, C11 1.393, C13 1.388
C11: H5 1.081, C7 1.389, C9 1.393
C12: N14 1.160, C15 1.429
C13: H2 1.083, C9 1.388, C18 1.395
N14: C12 1.160
C15: C1 1.340, H10 1.080, C12 1.429
C16: C1 1.497, H8 1.090, C18 1.511, H20 1.091
C18: C4 1.392, C13 1.395, C16 1.511

Double bond: C1=C15
Triple bond: C12#N14
Aromatic bonds: C4:C7, C4:C18, C7:C11, C9:C11, C9:C13, C13:C18

SMILES: N#C/C=C\Cc1ccccc1

Atoms in the order of the SMILES: N14, C12, C15, C1, C16, C18, C4, C7, C11, C9, C13